Acidities of Sc1cnc(Cl)nc1, calculated (gas phase, 298.15 K, from a machine-learned potential, ±0.02 eV)

{"ion_formed": "[S-]c1cnc(Cl)nc1", "atom": "S", "deprotonation_enthalpy_ev": 13.995}